Bond dissociation enthalpies, computed (gas phase, 298.15 K, ±2 kJ/mol):

C#CC1CC(=O)N(OC(C)=O)C1

bond: radicals formed, bond dissociation enthalpy (kJ/mol)
C-C: [C]#C + CC(=O)ON1C[CH]CC1=O, 513
N-O: C#CC1C[N]C(=O)C1 + CC([O])=O, 250
C-O: C#CC1CC(=O)N([O])C1 + C[C]=O, 296
C-C: C#CC1CC(=O)N(O[C]=O)C1 + [CH3], 403
C-H: [C]#CC1CC(=O)N(OC(C)=O)C1 + [H], 559
C-H: C#C[C]1CC(=O)N(OC(C)=O)C1 + [H], 365
C-H: C#CC1[CH]C(=O)N(OC(C)=O)C1 + [H], 411
C-H: C#CC1CC(=O)N(OC([CH2])=O)C1 + [H], 419
C-H: C#CC1[CH]N(OC(C)=O)C(=O)C1 + [H], 405

FCCC=S

C-F: [F] + [CH2]CC=S, 470
C-C: [CH2]F + [CH2]C=S, 299
C-C: [CH2]CF + [CH]=S, 355
C-H: F[CH]CC=S + [H], 415
C-H: FC[CH]C=S + [H], 335
C-H: FCC[C]=S + [H], 384

COC(=O)CC(N)CCO

C-O: [CH3] + NC(CCO)CC([O])=O, 371
C-O: C[O] + NC(C[C]=O)CCO, 422
C-C: CO[C]=O + [CH2]C(N)CCO, 399
C-C: [CH2]C(=O)OC + N[CH]CCO, 344
C-N: COC(=O)C[CH]CCO + [NH2], 366
C-C: COC(=O)C[CH]N + [CH2]CO, 358
C-C: [CH2]C(N)CC(=O)OC + [CH2]O, 375
C-O: [CH2]CC(N)CC(=O)OC + [OH], 402
C-H: [CH2]OC(=O)CC(N)CCO + [H], 417
C-H: COC(=O)[CH]C(N)CCO + [H], 398
C-H: COC(=O)C[C](N)CCO + [H], 383
N-H: COC(=O)CC([NH])CCO + [H], 425
C-H: COC(=O)CC(N)[CH]CO + [H], 423
C-H: COC(=O)CC(N)C[CH]O + [H], 386
O-H: COC(=O)CC(N)CC[O] + [H], 451

CS(=O)(=O)c1cccc(OCC(F)(F)F)c1

C-S: [CH3] + O=[S](=O)c1cccc(OCC(F)(F)F)c1, 301
C-S: C[S](=O)=O + FC(F)(F)COc1c[c]ccc1, 347
C-O: CS(=O)(=O)c1c[c]ccc1 + [O]CC(F)(F)F, 427
C-O: CS(=O)(=O)c1cccc([O])c1 + [CH2]C(F)(F)F, 283
C-C: [CH2]Oc1cccc(S(C)(=O)=O)c1 + F[C](F)F, 396
C-F: CS(=O)(=O)c1cccc(OC[C](F)F)c1 + [F], 532
C-H: [CH2]S(=O)(=O)c1cccc(OCC(F)(F)F)c1 + [H], 437
C-H: CS(=O)(=O)c1[c]ccc(OCC(F)(F)F)c1 + [H], 483
C-H: CS(=O)(=O)c1c[c]cc(OCC(F)(F)F)c1 + [H], 474
C-H: CS(=O)(=O)c1cc[c]c(OCC(F)(F)F)c1 + [H], 476
C-H: CS(=O)(=O)c1cccc(O[CH]C(F)(F)F)c1 + [H], 410
C-H: CS(=O)(=O)c1[c]c(OCC(F)(F)F)ccc1 + [H], 479

COCN1C=CC=CC1

C-O: [CH3] + [O]CN1C=CC=CC1, 355
C-O: C[O] + [CH2]N1C=CC=CC1, 334
C-N: [CH2]OC + C1=CC[N]C=C1, 263
C-H: [CH2]OCN1C=CC=CC1 + [H], 406
C-H: CO[CH]N1C=CC=CC1 + [H], 390
C-H: COCN1[C]=CC=CC1 + [H], 453
C-H: COCN1C=[C]C=CC1 + [H], 485
C-H: COCN1C=C[C]=CC1 + [H], 465
C-H: COCN1C=CC=[C]C1 + [H], 468
C-H: COCN1[CH]C=CC=C1 + [H], 288

CC(C)COc1cccc(F)c1

C-C: [CH3] + C[CH]COc1cccc(F)c1, 376
C-C: C[CH]C + [CH2]Oc1cccc(F)c1, 366
C-O: [CH2]C(C)C + [O]c1cccc(F)c1, 289
C-O: CC(C)C[O] + Fc1c[c]ccc1, 428
C-F: CC(C)COc1c[c]ccc1 + [F], 529
C-H: [CH2]C(C)COc1cccc(F)c1 + [H], 427
C-H: C[C](C)COc1cccc(F)c1 + [H], 410
C-H: CC(C)[CH]Oc1cccc(F)c1 + [H], 406
C-H: CC(C)COc1[c]ccc(F)c1 + [H], 476
C-H: CC(C)COc1c[c]cc(F)c1 + [H], 472
C-H: CC(C)COc1cc[c]c(F)c1 + [H], 486
C-H: CC(C)COc1[c]c(F)ccc1 + [H], 483

CC(=NO)c1ccc([N+](=O)[O-])cc1

C-C: [CH3] + O=[N+]([O-])c1ccc([C]=NO)cc1, 401
N-O: CC(=[N])c1ccc([N+](=O)[O-])cc1 + [OH], 265
C-C: C[C]=NO + O=[N+]([O-])c1cc[c]cc1, 462
C-H: [CH2]C(=NO)c1ccc([N+](=O)[O-])cc1 + [H], 375
O-H: CC(=N[O])c1ccc([N+](=O)[O-])cc1 + [H], 351
C-H: CC(=NO)c1[c]cc([N+](=O)[O-])cc1 + [H], 470
C-H: CC(=NO)c1c[c]c([N+](=O)[O-])cc1 + [H], 484
C-N: CC(=NO)c1cc[c]cc1 + O=[N+][O-], 309